Distorted molecules: calculated positions (Å), relaxed positions (Å), forces (eV/Å, ±0.009) and work on the way back, half of force times distance (eV); atoms in the order of the SMILES, hydrogens last

## C[C@H](F)P(C)C

{"atoms": ["C", "C", "F", "P", "C", "C", "H", "H", "H", "H", "H", "H", "H", "H", "H", "H"],
 "positions": [[-1.443, 0.582, 1.606], [-0.621, -0.595, 0.501], [0.083, -1.267, 1.337], [-0.39, 0.315, -0.94], [0.61, -1.158, -1.662], [1.169, 1.206, -0.506], [-1.826, 0.089, 2.562], [-0.616, 1.264, 1.894], [-2.286, 1.179, 1.112], [-1.623, -1.152, 0.262], [1.164, -0.937, -2.564], [-0.627, -1.778, -2.025], [1.25, -1.68, -1.037], [0.914, 2.035, 0.223], [1.929, 1.451, -1.346], [2.048, 0.448, 0.429]],
 "relaxed_positions": [[-1.379, 0.585, 1.605], [-0.842, -0.435, 0.628], [0.169, -1.166, 1.271], [-0.243, 0.317, -0.955], [0.479, -1.188, -1.717], [1.294, 1.118, -0.351], [-1.728, 0.088, 2.508], [-0.602, 1.297, 1.881], [-2.208, 1.131, 1.158], [-1.617, -1.159, 0.366], [1.024, -0.901, -2.615], [-0.32, -1.866, -2.013], [1.153, -1.702, -1.034], [1.052, 2.004, 0.234], [1.873, 1.441, -1.215], [1.894, 0.437, 0.25]],
 "forces": [[0.474, -0.405, -0.686], [-8.987, 2.619, 3.166], [3.202, -1.889, 0.924], [4.385, -0.787, -1.972], [-5.867, 0.434, -2.978], [3.054, -0.401, 3.051], [0.546, 0.296, -1.539], [-0.614, -0.218, -0.089], [1.26, -0.972, 0.553], [1.808, 0.156, 0.158], [-0.324, 0.137, -0.463], [4.178, 0.856, 0.853], [0.545, -1.127, 1.678], [0.657, -0.372, -1.291], [-1.688, -0.092, 1.41], [-2.628, 1.766, -2.777]],
 "work": [[0.015], [1.404], [0.012], [0.336], [0.46], [0.445], [0.068], [-0.007], [0.085], [0.013], [0.037], [0.609], [-0.012], [0.044], [0.14], [0.441]]}

Sum of the work: 4.090 eV. Energy above the relaxed shape: 5.021 eV

## CO[C@H]1CC[C@H](OC(C)=O)C1

{"atoms": ["C", "O", "C", "C", "C", "C", "O", "C", "C", "O", "C", "H", "H", "H", "H", "H", "H", "H", "H", "H", "H", "H", "H", "H", "H"],
 "positions": [[-2.22, -1.396, -2.434], [-1.828, -1.655, -1.158], [-1.457, -0.515, -0.335], [-1.246, -0.983, 1.124], [0.255, -1.45, 1.023], [0.861, -0.387, 0.211], [1.317, 0.697, 0.985], [2.101, 1.658, 0.623], [2.577, 2.614, 1.662], [2.532, 1.585, -0.569], [-0.129, 0.23, -0.722], [-1.56, -0.794, -3.03], [-3.146, -0.858, -2.366], [-2.533, -2.396, -2.979], [-2.364, 0.223, -0.477], [-1.339, -0.106, 1.696], [-2.006, -1.744, 1.309], [0.656, -1.473, 2.039], [0.257, -2.444, 0.577], [1.745, -0.762, -0.313], [3.205, 3.398, 1.213], [1.654, 3.034, 2.142], [3.17, 2.073, 2.338], [0.109, -0.115, -1.81], [-0.216, 1.271, -0.731]],
 "relaxed_positions": [[-2.26, -1.394, -2.416], [-1.759, -1.669, -1.128], [-1.508, -0.491, -0.374], [-1.272, -0.929, 1.063], [0.177, -1.41, 1.032], [0.881, -0.356, 0.189], [1.299, 0.685, 1.105], [2.131, 1.605, 0.587], [2.534, 2.612, 1.623], [2.5, 1.602, -0.561], [-0.183, 0.174, -0.788], [-1.555, -0.811, -3.015], [-3.204, -0.845, -2.358], [-2.43, -2.349, -2.904], [-2.361, 0.186, -0.477], [-1.365, -0.065, 1.724], [-1.986, -1.689, 1.371], [0.638, -1.511, 2.012], [0.231, -2.368, 0.516], [1.769, -0.721, -0.319], [3.155, 3.372, 1.165], [1.649, 3.063, 2.067], [3.083, 2.112, 2.419], [0.075, -0.064, -1.818], [-0.242, 1.259, -0.712]],
 "forces": [[-2.017, -1.47, -1.588], [2.069, -0.502, 2.265], [-2.459, 1.793, -1.022], [0.404, -1.129, -2.942], [-2.443, -0.038, 2.192], [2.829, 1.124, -2.168], [-1.176, 0.005, 4.871], [2.548, -1.48, -5.686], [-1.814, 1.222, -0.849], [-0.622, 1.371, 2.795], [-1.53, -4.371, -3.258], [0.717, -0.007, -0.35], [-0.808, 0.659, -0.294], [1.136, 1.857, 1.11], [1.471, -1.1, 0.571], [-0.164, 0.849, 1.189], [0.322, 0.088, 0.528], [0.374, -0.239, -0.274], [0.39, 0.276, -0.168], [-0.107, 0.072, -0.155], [-0.551, -0.365, 0.045], [1.129, -0.22, -0.074], [0.565, -0.694, 1.216], [-0.31, 0.85, 1.735], [0.046, 1.448, 0.309]],
 "work": [[0.025], [0.109], [0.104], [0.054], [0.104], [0.07], [0.303], [0.18], [0.054], [0.033], [0.271], [-0.001], [0.027], [0.144], [0.023], [0.036], [0.022], [0.005], [0.011], [0.001], [0.017], [-0.003], [0.011], [0.02], [-0.006]]}

Sum of the work: 1.612 eV. Energy above the relaxed shape: 1.643 eV